Reaction enthalpies from bond strengths, computed (isolated molecules, 298.15 K, bond dissociation enthalpies in kJ/mol, ±2 kJ/mol)

Cc1ccc(CCF)cc1 + CCl (chloromethane) → CCCF + Cc1ccc(Cl)cc1: ΔH -1.8 kJ/mol
  broken: C-C in Cc1ccc(CCF)cc1 434.9, C-Cl in CCl (chloromethane) 349.7
  formed: C-C in CCCF 379.6, C-Cl in Cc1ccc(Cl)cc1 406.8